Computed conformers (gas phase, atoms numbered as in the SMILES, hydrogens last, from a machine-learned potential, ±0.1 kcal/mol)

C=CC/C=C/C=N\C#CC

| conformer | shape | ΔE (kcal/mol) |
| --- | --- | --- |
| 1 | C1-C2-C3-C4 116°; C2-C3-C4-C5 117°; C4-C5-C6-N7 180° | 0.00 |
| 2 | C1-C2-C3-C4 116°; C2-C3-C4-C5 117°; C4-C5-C6-N7 -180° | 0.00 |
| 3 | C1-C2-C3-C4 116°; C2-C3-C4-C5 -8°; C4-C5-C6-N7 -180° | 0.02 |
| 4 | C1-C2-C3-C4 -10°; C2-C3-C4-C5 117°; C4-C5-C6-N7 179° | 0.18 |
| 5 | C1-C2-C3-C4 12°; C2-C3-C4-C5 -117°; C4-C5-C6-N7 -180° | 0.18 |

C=CC/C=C\C=N/C#CC

| conformer | shape | ΔE (kcal/mol) |
| --- | --- | --- |
| 1 | C1-C2-C3-C4 115°; C2-C3-C4-C5 113°; C4-C5-C6-N7 180° | 0.00 |
| 2 | C1-C2-C3-C4 -13°; C2-C3-C4-C5 107°; C4-C5-C6-N7 178° | 0.00 |
| 3 | C1-C2-C3-C4 12°; C2-C3-C4-C5 -105°; C4-C5-C6-N7 180° | 0.01 |
| 4 | C1-C2-C3-C4 115°; C2-C3-C4-C5 111°; C4-C5-C6-N7 180° | 0.01 |

C=CC/C=C\C=N/C#N

| conformer | shape | ΔE (kcal/mol) |
| --- | --- | --- |
| 1 | C1-C2-C3-C4 -14°; C2-C3-C4-C5 103°; C4-C5-C6-N7 180° | 0.00 |
| 2 | C1-C2-C3-C4 114°; C2-C3-C4-C5 112°; C4-C5-C6-N7 -179° | 0.06 |
| 3 | C1-C2-C3-C4 121°; C2-C3-C4-C5 -121°; C4-C5-C6-N7 180° | 0.32 |

C=CC/C=C\C=N\C#N

| conformer | shape | ΔE (kcal/mol) |
| --- | --- | --- |
| 1 | C1-C2-C3-C4 -12°; C2-C3-C4-C5 102°; C4-C5-C6-N7 -179° | 0.00 |
| 2 | C1-C2-C3-C4 115°; C2-C3-C4-C5 111°; C4-C5-C6-N7 -179° | 0.05 |
| 3 | C1-C2-C3-C4 120°; C2-C3-C4-C5 -121°; C4-C5-C6-N7 180° | 0.31 |
| 4 | C1-C2-C3-C4 -129°; C2-C3-C4-C5 27°; C4-C5-C6-N7 180° | 1.58 |
| 5 | C1-C2-C3-C4 113°; C2-C3-C4-C5 91°; C4-C5-C6-N7 -16° | 1.95 |

C=CC/C=C\C=N\C(=C)C

| conformer | shape | ΔE (kcal/mol) |
| --- | --- | --- |
| 1 | C1-C2-C3-C4 116°; C2-C3-C4-C5 114°; C4-C5-C6-N7 -180°; C6-N7-C8-C9 54° | 0.00 |
| 2 | C1-C2-C3-C4 -12°; C2-C3-C4-C5 98°; C4-C5-C6-N7 180°; C6-N7-C8-C9 55° | 0.01 |
| 3 | C1-C2-C3-C4 -122°; C2-C3-C4-C5 118°; C4-C5-C6-N7 -179°; C6-N7-C8-C9 55° | 0.37 |
| 4 | C1-C2-C3-C4 -122°; C2-C3-C4-C5 93°; C4-C5-C6-N7 -178°; C6-N7-C8-C9 -52° | 0.44 |

C=CC/C=C/C=N/C=C

| conformer | shape | ΔE (kcal/mol) |
| --- | --- | --- |
| 1 | C1-C2-C3-C4 118°; C2-C3-C4-C5 117°; C4-C5-C6-N7 -179°; C6-N7-C8-C9 -179° | 0.00 |
| 2 | C1-C2-C3-C4 10°; C2-C3-C4-C5 -118°; C4-C5-C6-N7 180°; C6-N7-C8-C9 -180° | 0.18 |
| 3 | C1-C2-C3-C4 -117°; C2-C3-C4-C5 9°; C4-C5-C6-N7 180°; C6-N7-C8-C9 179° | 0.20 |
| 4 | C1-C2-C3-C4 118°; C2-C3-C4-C5 -119°; C4-C5-C6-N7 -180°; C6-N7-C8-C9 180° | 0.48 |